**Electron affinities of radicals (computed, isolated molecules, 298.15 K, ±0.5 kcal/mol)**

radical	anion	electron affinity (kcal/mol)
N#C[CH]NC(=O)OCF	N#C[CH-]NC(=O)OCF	40.0
[CH2]C(=O)Nc1cscn1	[CH2-]C(=O)Nc1cscn1	44.5
CC#C[N]C(=S)NC	CC#C[N-]C(=S)NC	62.7
O=C[CH]C(O)F	O=C[CH-]C(O)F	64.2
CSc1ncc([S])cn1	CSc1ncc([S-])cn1	64.5
CC(=O)[N]c1cscn1	CC(=O)[N-]c1cscn1	64.8
CC#CNC(=S)[N]C	CC#CNC(=S)[N-]C	69.1
[O]C(F)CC=O	O=CCC([O-])F	72.3
N#CC[N]C(=O)OCF	N#CC[N-]C(=O)OCF	86.2